**Effects of one substituent, computed (gas phase, 298.15 K, ±0.5 kcal/mol)**

Bond dissociation enthalpy:

substituent	molecule	product	bond dissociation enthalpy (kcal/mol)
aminomethyl	COC(=O)CSCCN	COC(=O)[CH]SCCN + [H]	85.4
carboxy	COC(=O)CSCC(=O)O	COC(=O)[CH]SCC(=O)O + [H]	86.3
carbamoyl	COC(=O)CSCC(N)=O	COC(=O)[CH]SCC(N)=O + [H]	86.4
isopropyl	COC(=O)CSCC(C)C	COC(=O)[CH]SCC(C)C + [H]	86.4
mercapto	COC(=O)CSCS	COC(=O)[CH]SCS + [H]	86.6
amino	COC(=O)CSCN	COC(=O)[CH]SCN + [H]	87.1
ethynyl	C#CCSCC(=O)OC	C#CCS[CH]C(=O)OC + [H]	87.3
methylthio	COC(=O)CSCSC	COC(=O)[CH]SCSC + [H]	87.5
acetoxy	COC(=O)CSCOC(C)=O	COC(=O)[CH]SCOC(C)=O + [H]	87.6
methoxycarbonyl	COC(=O)CSCC(=O)OC	COC(=O)[CH]SCC(=O)OC + [H]	87.9
nitro	COC(=O)CSC[N+](=O)[O-]	COC(=O)[CH]SC[N+](=O)[O-] + [H]	89.1
methylsulfonyl	COC(=O)CSCS(C)(=O)=O	COC(=O)[CH]SCS(C)(=O)=O + [H]	89.8

substituent	molecule	product	bond dissociation enthalpy (kcal/mol)
benzyl	CC(N)CCCc1ccccc1	C[C](N)CCCc1ccccc1 + [H]	90.9
methylthio	CSCCC(C)N	CSCC[C](C)N + [H]	91.0
mercapto	CC(N)CCS	C[C](N)CCS + [H]	91.1
methyl	CCCC(C)N	CCC[C](C)N + [H]	91.3
cyclopropyl	CC(N)CCC1CC1	C[C](N)CCC1CC1 + [H]	91.3
ethynyl	C#CCCC(C)N	C#CCC[C](C)N + [H]	91.4
methoxycarbonyl	COC(=O)CCC(C)N	COC(=O)CC[C](C)N + [H]	91.4
phenyl	CC(N)CCc1ccccc1	C[C](N)CCc1ccccc1 + [H]	91.5
hydroxymethyl	CC(N)CCCO	C[C](N)CCCO + [H]	91.6
cyano	CC(N)CCC#N	C[C](N)CCC#N + [H]	91.7
chloro	CC(N)CCCl	C[C](N)CCCl + [H]	91.8
carbamoyl	CC(N)CCC(N)=O	C[C](N)CCC(N)=O + [H]	92.8

Deprotonation enthalpy:

substituent	molecule	product	deprotonation enthalpy (kcal/mol)
trifluoromethyl	CC(=O)CC(=O)CC(O)C(F)(F)F	CC(=O)CC(=O)[CH-]C(O)C(F)(F)F	337.3
4-fluorophenyl	CC(=O)CC(=O)CC(O)c1ccc(F)cc1	CC(=O)CC(=O)[CH-]C(O)c1ccc(F)cc1	342.4
fluoromethyl	CC(=O)CC(=O)CC(O)CF	CC(=O)CC(=O)[CH-]C(O)CF	343.0
2-thienyl	CC(=O)CC(=O)CC(O)c1cccs1	CC(=O)CC(=O)[CH-]C(O)c1cccs1	343.4
phenyl	CC(=O)CC(=O)CC(O)c1ccccc1	CC(=O)CC(=O)[CH-]C(O)c1ccccc1	345.1
H	CC(=O)CC(=O)CCO	CC(=O)CC(=O)[CH-]CO	348.7